Fish of single atoms of Cl, Cl14, computed

Start (Å):
Cl (4.30, 1.10, -0.03); Cl (2.29, 1.86, -0.03); Cl (0.32, 2.90, 0.05); Cl (-1.38, 1.80, -0.01); Cl (-3.03, 0.37, 0.01); Cl (-4.65, -0.94, -0.06); Cl (-6.12, -2.23, 0.01); Cl (-6.13, -0.02, 0.04); Cl (-6.12, 2.13, 0.11); Cl (-4.65, 1.06, -0.02); Cl (-1.36, -1.85, -0.02); Cl (0.35, -2.91, 0.07); Cl (2.20, -1.94, -0.11); Cl (4.19, -1.05, 0.04)

Relaxed: 7 Cl2
Energy released: 2476 kJ/mol, ±2%

Relaxed positions (Å):
Cl 4.97 2.25 -0.25
Cl 3.25 3.24 -0.12
Cl 0.36 4.83 0.11
Cl -0.45 3.02 0.08
Cl -1.88 -0.07 0.01
Cl -4.30 -2.39 -0.02
Cl -6.07 -3.30 0.01
Cl -7.05 0.01 0.09
Cl -6.73 1.98 0.11
Cl -3.51 1.08 0.05
Cl -1.61 -4.12 0.04
Cl 0.26 -4.82 0.05
Cl 1.17 -1.65 -0.05
Cl 1.82 0.23 -0.08


Table of single atoms of C and N, C18N4

Start (Å):
C -3.12 -2.07 0.04
C -1.64 -2.05 -0.01
C -0.13 -2.04 -0.04
C 1.27 -2.05 0.06
C 2.72 -2.06 -0.05
C 3.06 -0.88 0.02
C 3.07 0.64 0.02
C 3.06 2.01 -0.07
C 1.59 2.10 0.12
C 0.18 2.01 -0.05
C -1.33 1.88 -0.05
C -2.78 2.07 -0.01
C -2.94 0.90 -0.01
C -3.10 -0.70 -0.05
N -3.14 -2.00 -1.59
N -3.04 -2.03 -3.14
C -3.03 2.07 -1.54
C -3.09 2.05 -3.04
N 3.12 -2.01 -1.59
N 3.03 -2.01 -2.95
C 3.01 2.10 -1.46
C 3.01 1.95 -3.01

Relaxed: C18 and 2 N2 (nitrogen)
Energy released: 3244 kJ/mol, ±2%

Relaxed positions (Å):
C (-2.23, -1.57, 1.35); C (-1.25, -2.33, 1.56); C (-0.06, -2.86, 1.56); C (1.10, -2.54, 1.08); C (2.04, -1.94, 0.49); C (2.49, -0.91, -0.23); C (2.67, 0.12, -0.89); C (2.38, 1.34, -1.53); C (1.05, 1.66, -1.39); C (-0.20, 1.82, -1.20); C (-1.44, 1.86, -0.93); C (-2.77, 1.75, -0.58); C (-2.99, 0.59, 0.21); C (-2.74, -0.46, 0.81); N (-1.03, -2.55, -1.88); N (-0.64, -1.52, -1.83); C (-3.69, 2.67, -0.98); C (-4.56, 3.52, -1.38); N (2.20, -2.48, -3.74); N (2.15, -1.40, -3.90); C (3.24, 2.17, -2.20); C (4.05, 2.96, -2.79)


Tree of single atoms of C and H, C6H6

Start (Å):
H (0.04, -0.01, -0.04); C (-0.09, 1.09, -0.03); H (-0.04, 2.17, -0.05); C (0.09, 3.08, 0.02); H (-0.01, 4.20, -0.12); C (-0.02, 5.09, -0.00); H (-2.21, 2.19, -0.05); C (-1.15, 1.86, -0.02); H (1.16, 1.86, 0.02); C (2.28, 2.37, 0.06); H (-1.53, 3.98, 0.02); C (1.53, 4.17, -0.02)

Relaxed: C4H4 and C2H2
Energy released: 27.8 eV, ±2%